One bond to hydrogen stretched or pressed, calculated positions (Å) and forces (kJ/mol/Å, ±0.9). Atoms in the order of the SMILES, hydrogens last

molecule,bond,relaxed length (Å),length (Å),"force on H, away from its neighbour (kJ/mol/Å)",energy above the relaxed shape (kJ/mol)
FC(F)(F)c1ccc([C@@H]2C[C@@H]2[C@H]2CO2)cc1,C12–H23,1.086,1.302,-385.2,51.4
N#C[C@@H]1C[C@@H]1C#N,C3–H8,1.079,1.186,-268.6,15.9

FC(F)(F)c1ccc([C@@H]2C[C@@H]2[C@H]2CO2)cc1:

27
positions, forces
F 2.795 4.120 -0.564 0.1 -0.2 0.9
C 1.505 3.809 -0.743 1.6 -0.7 -1.9
F 0.780 4.777 -0.174 -0.9 1.2 1.3
F 1.274 3.879 -2.063 -0.5 -0.1 -0.8
C 1.171 2.456 -0.193 -0.7 -0.1 0.9
C -0.110 2.198 0.283 -1.3 -2.5 0.0
C -0.430 0.928 0.743 1.7 1.7 0.1
C 0.521 -0.094 0.730 2.9 0.3 -0.5
C 0.178 -1.447 1.254 0.5 -0.1 3.6
C 0.510 -2.681 0.466 1.1 -0.3 -1.3
C -0.928 -2.260 0.624 18.7 10.5 -10.3
C -1.650 -1.724 -0.553 164.5 170.8 -241.6
C -2.931 -2.282 -0.980 6.7 -1.0 -12.6
O -2.878 -1.038 -0.274 25.9 -4.0 -0.9
C 1.799 0.180 0.245 -1.4 -0.3 2.0
C 2.128 1.448 -0.215 2.6 0.4 -1.9
H -0.852 2.982 0.291 0.1 0.7 0.3
H -1.431 0.718 1.094 -0.5 0.0 0.5
H 0.250 -1.543 2.330 -0.5 0.5 -2.4
H 0.848 -3.560 0.993 -1.0 0.5 0.7
H 0.954 -2.534 -0.509 -2.4 0.1 0.8
H -1.543 -2.836 1.302 -3.3 1.5 -3.6
H -0.916 -1.130 -1.450 -212.5 -179.4 266.6
H -3.234 -2.205 -2.016 0.1 -0.9 0.5
H -3.356 -3.106 -0.419 0.7 0.9 -0.9
H 2.542 -0.607 0.232 -1.2 0.7 -0.4
H 3.122 1.655 -0.585 -1.4 -0.2 1.1

N#C[C@@H]1C[C@@H]1C#N:

11
positions, forces
N -0.186 1.250 2.511 -0.1 -1.0 -3.1
C -0.127 1.089 1.367 1.9 7.2 -1.7
C -0.065 0.896 -0.057 48.7 205.5 -136.5
C -0.946 -0.144 -0.692 0.7 8.1 -5.5
C 0.536 -0.386 -0.613 2.3 3.2 -0.3
C 1.032 -1.385 0.295 -0.7 3.8 -2.2
N 1.428 -2.196 1.018 1.4 -3.2 2.7
H 0.167 1.879 -0.679 -52.8 -220.8 143.5
H -1.360 0.082 -1.661 0.3 -1.0 1.2
H -1.569 -0.721 -0.029 -1.8 -1.1 2.3
H 1.112 -0.275 -1.518 0.0 -0.7 -0.5